Conformers, computed (gas phase, atoms numbered as in the SMILES, hydrogens last, machine-learned potential, ±0.1 kcal/mol)

O=C(CS)C(=O)CCF:

conformer	shape	relative energy (kcal/mol)
1	O1-C2-C3-S4 -109°; C2-C3-S4-H12 -77°; O1-C2-C5-O6 -165°; C2-C5-C7-C8 167°; C5-C7-C8-F9 -70°	0.00
2	O1-C2-C3-S4 107°; C2-C3-S4-H12 79°; O1-C2-C5-O6 171°; C2-C5-C7-C8 162°; C5-C7-C8-F9 -71°	0.01
3	O1-C2-C3-S4 -107°; C2-C3-S4-H12 -79°; O1-C2-C5-O6 -170°; C2-C5-C7-C8 180°; C5-C7-C8-F9 180°	0.05
4	O1-C2-C3-S4 -102°; C2-C3-S4-H12 -76°; O1-C2-C5-O6 179°; C2-C5-C7-C8 -68°; C5-C7-C8-F9 -57°	0.48
5	O1-C2-C3-S4 15°; C2-C3-S4-H12 -29°; O1-C2-C5-O6 -175°; C2-C5-C7-C8 163°; C5-C7-C8-F9 -71°	0.93

O=C(CS)C(=O)CCO:

conformer	shape	relative energy (kcal/mol)
1	O1-C2-C3-S4 -108°; C2-C3-S4-H12 -80°; O1-C2-C5-O6 -165°; C2-C5-C7-C8 -174°; C5-C7-C8-O9 -64°; hydrogen bond O9-H···O6 2.23 Å	0.00
2	O1-C2-C3-S4 13°; C2-C3-S4-H12 -25°; O1-C2-C5-O6 -179°; C2-C5-C7-C8 -176°; C5-C7-C8-O9 -64°; hydrogen bond O9-H···O6 2.24 Å	0.81
3	O1-C2-C3-S4 15°; C2-C3-S4-H12 -29°; O1-C2-C5-O6 177°; C2-C5-C7-C8 175°; C5-C7-C8-O9 64°; hydrogen bond O9-H···O6 2.23 Å	0.88
4	O1-C2-C3-S4 -99°; C2-C3-S4-H12 -74°; O1-C2-C5-O6 170°; C2-C5-C7-C8 -60°; C5-C7-C8-O9 -49°	2.19
5	O1-C2-C3-S4 9°; C2-C3-S4-H12 -17°; O1-C2-C5-O6 -148°; C2-C5-C7-C8 47°; C5-C7-C8-O9 44°	2.34

O=C(CS)C(=O)Cc1ccc(F)cc1:

conformer	shape	relative energy (kcal/mol)
1	O1-C2-C3-S4 109°; C2-C3-S4-H17 78°; O1-C2-C5-O6 159°; C2-C5-C7-C8 -77°; C5-C7-C8-C9 -80°	0.00
2	O1-C2-C3-S4 -103°; C2-C3-S4-H17 -77°; O1-C2-C5-O6 -179°; C2-C5-C7-C8 -82°; C5-C7-C8-C9 -77°	0.46
3	O1-C2-C3-S4 14°; C2-C3-S4-H17 -34°; O1-C2-C5-O6 -168°; C2-C5-C7-C8 77°; C5-C7-C8-C9 -99°	1.11
4	O1-C2-C3-S4 -109°; C2-C3-S4-H17 -79°; O1-C2-C5-O6 -166°; C2-C5-C7-C8 175°; C5-C7-C8-C9 87°	1.33